Conformers (calculated, isolated molecules, atoms numbered as in the SMILES, hydrogens last, from a machine-learned potential, ±0.1 kcal/mol)

CP(C)c1cccs1:

| conformer | shape | relative energy (kcal/mol) |
| --- | --- | --- |
| 1 | C1-P2-C4-C5 -130° | 0.00 |
| 2 | C1-P2-C4-C5 50° | 1.29 |

NC(=O)c1c(CNC2CCCCC2)noc1O[C@@H](Cl)S(N)(=O)=O:

| conformer | shape | relative energy (kcal/mol) |
| --- | --- | --- |
| 1 | H24-N1-C2-O3 170°; N1-C2-C4-C5 -23°; C4-C5-C6-N7 62°; C5-C6-N7-C8 -173°; C6-N7-C8-C9 -62°; N7 on C8 equatorial; hydrogen bond N1-H···N7 1.93 Å; hydrogen bond N21-H···O3 1.84 Å | 0.00 |
| 2 | H24-N1-C2-O3 -7°; N1-C2-C4-C5 5°; C4-C5-C6-N7 -58°; C5-C6-N7-C8 -69°; C6-N7-C8-C9 83°; N7 on C8 equatorial; hydrogen bond N1-H···N7 1.91 Å; hydrogen bond N21-H···O3 1.87 Å | 1.16 |
| 3 | H24-N1-C2-O3 165°; N1-C2-C4-C5 -16°; C4-C5-C6-N7 66°; C5-C6-N7-C8 177°; C6-N7-C8-C9 66°; N7 on C8 equatorial; hydrogen bond N1-H···N7 1.94 Å | 5.61 |
| 4 | H24-N1-C2-O3 2°; N1-C2-C4-C5 -23°; C4-C5-C6-N7 63°; C5-C6-N7-C8 -179°; C6-N7-C8-C9 78°; hydrogen bond N1-H···N7 1.96 Å; hydrogen bond N21-H···O3 1.84 Å | 7.10 |
| 5 | H24-N1-C2-O3 5°; N1-C2-C4-C5 -21°; C4-C5-C6-N7 69°; C5-C6-N7-C8 178°; C6-N7-C8-C9 69°; N7 on C8 equatorial; hydrogen bond N1-H···N7 1.94 Å | 7.48 |

C=C(C)CO/C=C\C1CCC1:

| conformer | shape | relative energy (kcal/mol) |
| --- | --- | --- |
| 1 | C1-C2-C4-O5 1°; C2-C4-O5-C6 80°; C4-O5-C6-C7 -164°; C6-C7-C8-C9 -127° | 0.00 |
| 2 | C1-C2-C4-O5 -126°; C2-C4-O5-C6 -171°; C4-O5-C6-C7 -168°; C6-C7-C8-C9 129° | 0.49 |
| 3 | C1-C2-C4-O5 128°; C2-C4-O5-C6 -67°; C4-O5-C6-C7 171°; C6-C7-C8-C9 55° | 0.72 |
| 4 | C1-C2-C4-O5 125°; C2-C4-O5-C6 172°; C4-O5-C6-C7 170°; C6-C7-C8-C9 53° | 1.46 |

C[C@@H]1C[C@@H](N)C[C@@]2(Cc3cncnc3)CCCC[C@@H]2O1:

| conformer | shape | relative energy (kcal/mol) |
| --- | --- | --- |
| 1 | C3-C4-N5-H28 179°; C6-C7-C8-C9 55°; C7-C8-C9-C10 88°; C6 on C7 equatorial; C8 on C7 axial; O20 on C19 equatorial | 0.00 |
| 2 | C3-C4-N5-H28 60°; C6-C7-C8-C9 55°; C7-C8-C9-C10 87°; C6 on C7 equatorial; C8 on C7 axial; O20 on C19 equatorial | 0.50 |
| 3 | C3-C4-N5-H28 67°; C6-C7-C8-C9 59°; C7-C8-C9-C10 95°; C6 on C7 equatorial; C8 on C7 axial; O20 on C19 equatorial | 0.82 |
| 4 | C3-C4-N5-H28 -177°; C6-C7-C8-C9 -41°; C7-C8-C9-C10 92°; C6 on C7 equatorial; C8 on C7 axial; O20 on C19 equatorial | 1.44 |
| 5 | C3-C4-N5-H28 67°; C6-C7-C8-C9 -40°; C7-C8-C9-C10 92°; C6 on C7 equatorial; C8 on C7 axial; O20 on C19 equatorial | 2.09 |